Computed effects of one substituent (gas phase, 298.15 K, ±2 kJ/mol)

Bond dissociation enthalpy

substituent	molecule	product	bond dissociation enthalpy (kJ/mol)
4-methylphenyl	Cc1ccc(C=C=CCN)cc1	Cc1ccc(C=C=[C]CN)cc1 + [H]	347
amino	NC=C=CCN	NC=C=[C]CN + [H]	355
methylthio	CSC=C=CCN	CSC=C=[C]CN + [H]	356
formyl	NCC=C=CC=O	NC[C]=C=CC=O + [H]	362
phenoxy	NCC=C=COc1ccccc1	NC[C]=C=COc1ccccc1 + [H]	363
oxiranyl	NCC=C=CC1CO1	NC[C]=C=CC1CO1 + [H]	368
H	C=C=CCN	C=C=[C]CN + [H]	373

Imine formation with methylamine with CN

substituent	molecule	product	reaction enthalpy (kJ/mol)
cyano	N#CCC(C=O)Oc1ccccc1	CN=CC(CC#N)Oc1ccccc1 + O	-32
H	CC(C=O)Oc1ccccc1	CN=CC(C)Oc1ccccc1 + O	-26
methyl	CCC(C=O)Oc1ccccc1	CCC(C=NC)Oc1ccccc1 + O	-26
isopropyl	CC(C)CC(C=O)Oc1ccccc1	CN=CC(CC(C)C)Oc1ccccc1 + O	-26
tert-butyl	CC(C)(C)CC(C=O)Oc1ccccc1	CN=CC(CC(C)(C)C)Oc1ccccc1 + O	-26
ethyl	CCCC(C=O)Oc1ccccc1	CCCC(C=NC)Oc1ccccc1 + O	-23

Proton affinity

substituent	molecule	product	proton affinity (kJ/mol)
nitro	CSc1cc([N+](=O)[O-])on1	CSc1cc([N+](=O)[O-])o[nH+]1	813
trifluoromethyl	CSc1cc(C(F)(F)F)on1	CSc1cc(C(F)(F)F)o[nH+]1	835
formyl	CSc1cc(C=O)on1	CSc1cc(C=O)o[nH+]1	846
carboxy	CSc1cc(C(=O)O)on1	CSc1cc(C(=O)O)o[nH+]1	853
carbamoyl	CSc1cc(C(N)=O)on1	CSc1cc(C(N)=O)o[nH+]1	858
acetyl	CSc1cc(C(C)=O)on1	CSc1cc(C(C)=O)o[nH+]1	859
methoxycarbonyl	COC(=O)c1cc(SC)no1	COC(=O)c1cc(SC)[nH+]o1	865
amino	CSc1cc(N)on1	CSc1cc(N)o[nH+]1	915